**Enthalpies of isomers (computed, isolated molecules, 298.15 K)**

C8H9NO (±0.2 kcal/mol):

{"isomer": "O/N=C/Cc1ccccc1", "delta_h_relative_to_the_lowest_isomer_listed_kcal_per_mol": 0.0}
{"isomer": "O/N=C\\Cc1ccccc1", "delta_h_relative_to_the_lowest_isomer_listed_kcal_per_mol": 0.4}

C9H14ClNO3Si (±0.2 kcal/mol):

{"isomer": "CC[C@@H](C(=O)O)[Si@@](C)(CCl)c1ccon1", "delta_h_relative_to_the_lowest_isomer_listed_kcal_per_mol": 0.0}
{"isomer": "CC[C@@H](C(=O)O)[Si@](C)(CCl)c1ccon1", "delta_h_relative_to_the_lowest_isomer_listed_kcal_per_mol": 0.8}

C12H10BrN3O2 (±0.8 kcal/mol):

{"isomer": "O=C(c1ccnnc1)c1cc(CCO)cc(Br)n1", "delta_h_relative_to_the_lowest_isomer_listed_kcal_per_mol": 0.0}
{"isomer": "O=[N+]([O-])c1cncc(NCc2ccccc2Br)c1", "delta_h_relative_to_the_lowest_isomer_listed_kcal_per_mol": 32.6}

C9H12O2 (±0.5 kcal/mol):

{"isomer": "OC[C@@H](O)Cc1ccccc1", "delta_h_relative_to_the_lowest_isomer_listed_kcal_per_mol": 0.0}
{"isomer": "C=C[C@@H]1CCC=C1CC(=O)O", "delta_h_relative_to_the_lowest_isomer_listed_kcal_per_mol": 6.3}
{"isomer": "C#C[C@H]1CC[C@H](C(=O)O)CC1", "delta_h_relative_to_the_lowest_isomer_listed_kcal_per_mol": 16.2}
{"isomer": "C=C[C@@H]1COC(=O)[C@H]1C(=C)C", "delta_h_relative_to_the_lowest_isomer_listed_kcal_per_mol": 17.2}
{"isomer": "OCc1ccc(C2CCC2)o1", "delta_h_relative_to_the_lowest_isomer_listed_kcal_per_mol": 32.4}
{"isomer": "C=C(C)C(=O)C(=O)C1CCC1", "delta_h_relative_to_the_lowest_isomer_listed_kcal_per_mol": 34.6}
{"isomer": "CC/C=C/OCc1ccco1", "delta_h_relative_to_the_lowest_isomer_listed_kcal_per_mol": 37.5}
{"isomer": "C=C[C@@H](C#CC)O/C=C/OC", "delta_h_relative_to_the_lowest_isomer_listed_kcal_per_mol": 90.5}

C17H22 (±0.3 kcal/mol):

{"isomer": "C(=C/[C@@H]1C[C@@H]2CCCCC[C@@H]21)/c1ccccc1", "delta_h_relative_to_the_lowest_isomer_listed_kcal_per_mol": 0.0}
{"isomer": "C(=C/[C@@H]1C[C@H]2CCCCC[C@H]21)/c1ccccc1", "delta_h_relative_to_the_lowest_isomer_listed_kcal_per_mol": 0.4}
{"isomer": "C(=C/[C@@H]1C[C@@H]2CCCCC[C@H]21)/c1ccccc1", "delta_h_relative_to_the_lowest_isomer_listed_kcal_per_mol": 0.7}
{"isomer": "C(=C/[C@@H]1C[C@H]2CCCCC[C@@H]21)/c1ccccc1", "delta_h_relative_to_the_lowest_isomer_listed_kcal_per_mol": 1.8}

C8H11NOS (±0.5 kcal/mol):

{"isomer": "CC(C)c1ccc(C(N)=O)s1", "delta_h_relative_to_the_lowest_isomer_listed_kcal_per_mol": 0.0}
{"isomer": "CC(C)c1cscc1C(N)=O", "delta_h_relative_to_the_lowest_isomer_listed_kcal_per_mol": 0.8}
{"isomer": "CCc1cc(O)nc(SC)c1", "delta_h_relative_to_the_lowest_isomer_listed_kcal_per_mol": 4.7}
{"isomer": "CCc1cc(SC)cc(O)n1", "delta_h_relative_to_the_lowest_isomer_listed_kcal_per_mol": 4.8}
{"isomer": "CC(=O)c1nc(C(C)C)cs1", "delta_h_relative_to_the_lowest_isomer_listed_kcal_per_mol": 9.1}
{"isomer": "CSc1cc(C)cc(CO)n1", "delta_h_relative_to_the_lowest_isomer_listed_kcal_per_mol": 13.7}
{"isomer": "CC(C)(C)c1nc(C=O)cs1", "delta_h_relative_to_the_lowest_isomer_listed_kcal_per_mol": 14.1}
{"isomer": "CC(C)(C)c1csc(C=O)n1", "delta_h_relative_to_the_lowest_isomer_listed_kcal_per_mol": 14.6}
{"isomer": "CC(=O)c1ccc(N(C)C)s1", "delta_h_relative_to_the_lowest_isomer_listed_kcal_per_mol": 25.1}
{"isomer": "CC(=O)c1cscc1N(C)C", "delta_h_relative_to_the_lowest_isomer_listed_kcal_per_mol": 30.2}
{"isomer": "CSc1oc(N)cc1C1CC1", "delta_h_relative_to_the_lowest_isomer_listed_kcal_per_mol": 48.7}
{"isomer": "C=Cc1oc(S)cc1N(C)C", "delta_h_relative_to_the_lowest_isomer_listed_kcal_per_mol": 53.6}

C7H10FN2P (±0.5 kcal/mol):

{"isomer": "C=CC[P@@](CF)c1c[nH]cn1", "delta_h_relative_to_the_lowest_isomer_listed_kcal_per_mol": 0.0}
{"isomer": "CP(C)c1[nH]nc2c1C[C@@H]2F", "delta_h_relative_to_the_lowest_isomer_listed_kcal_per_mol": 29.0}

C3H4N4O3 (±0.5 kcal/mol):

{"isomer": "O=C(O)CNc1nnon1", "delta_h_relative_to_the_lowest_isomer_listed_kcal_per_mol": 0.0}
{"isomer": "O/N=C/COc1nnno1", "delta_h_relative_to_the_lowest_isomer_listed_kcal_per_mol": 48.7}
{"isomer": "O/N=C\\ONc1conn1", "delta_h_relative_to_the_lowest_isomer_listed_kcal_per_mol": 80.2}